Computed bond strengths (gas phase, 298.15 K, some bonds left out, ±0.5 kcal/mol)

C=CC=C(O)CC=C

| bond | radicals formed | bond dissociation enthalpy (kcal/mol) |
| --- | --- | --- |
| C-C | [CH]=C (vinyl radical) + [CH]=C(O)CC=C | 118.2 |
| C-O | C=CC=[C]CC=C + [OH] (hydroxyl radical) | 110.5 |
| C-C | C=CC=[C]O + [CH2]C=C (allyl radical) | 88.4 |
| C-C | [CH2]C(O)=CC=C + [CH]=C (vinyl radical) | 82.3 |
| C-H | [CH]=CC=C(O)CC=C + [H] (hydrogen atom) | 111.6 |
| C-H | C=[C]C=C(O)CC=C + [H] (hydrogen atom) | 100.5 |
| C-H | C=C[C]=C(O)CC=C + [H] (hydrogen atom) | 105.6 |
| O-H | C=CC=C([O])CC=C + [H] (hydrogen atom) | 75.8 |
| C-H | C=C[CH]C(O)=CC=C + [H] (hydrogen atom) | 77.2 |
| C-H | C=[C]CC(O)=CC=C + [H] (hydrogen atom) | 108.8 |
| C-H | [CH]=CCC(O)=CC=C + [H] (hydrogen atom) | 111.2 |

C=CC1CC(=O)N(S)C1

| bond | radicals formed | bond dissociation enthalpy (kcal/mol) |
| --- | --- | --- |
| C-C | [CH]=C (vinyl radical) + O=C1C[CH]CN1S | 99.1 |
| N-S | C=CC1C[N]C(=O)C1 + [SH] (sulfanyl radical) | 71.0 |
| C-H | [CH]=CC1CC(=O)N(S)C1 + [H] (hydrogen atom) | 111.5 |
| C-H | C=[C]C1CC(=O)N(S)C1 + [H] (hydrogen atom) | 108.7 |
| C-H | C=C[C]1CC(=O)N(S)C1 + [H] (hydrogen atom) | 83.4 |
| C-H | C=CC1[CH]C(=O)N(S)C1 + [H] (hydrogen atom) | 95.7 |
| S-H | C=CC1CC(=O)N([S])C1 + [H] (hydrogen atom) | 74.8 |
| C-H | C=CC1[CH]N(S)C(=O)C1 + [H] (hydrogen atom) | 94.9 |

O=C(CO)CC(F)F

| bond | radicals formed | bond dissociation enthalpy (kcal/mol) |
| --- | --- | --- |
| C-C | O=[C]CC(F)F + [CH2]O | 83.5 |
| C-O | [CH2]C(=O)CC(F)F + [OH] (hydroxyl radical) | 89.4 |
| C-C | O=[C]CO + [CH2]C(F)F | 87.0 |
| C-C | [CH2]C(=O)CO + F[CH]F | 88.1 |
| C-F | O=C(CO)C[CH]F + [F] (fluorine atom) | 121.0 |
| C-H | O=C([CH]O)CC(F)F + [H] (hydrogen atom) | 79.9 |
| O-H | [O]CC(=O)CC(F)F + [H] (hydrogen atom) | 108.0 |
| C-H | O=C([CH]C(F)F)CO + [H] (hydrogen atom) | 96.4 |
| C-H | O=C(CO)C[C](F)F + [H] (hydrogen atom) | 102.5 |

O=S(=O)(CS)NCO

| bond | radicals formed | bond dissociation enthalpy (kcal/mol) |
| --- | --- | --- |
| C-S | O=[S](=O)NCO + [CH2]S | 69.6 |
| C-S | [CH2]S(=O)(=O)NCO + [SH] (sulfanyl radical) | 76.2 |
| N-S | O=[S](=O)CS + [NH]CO | 77.4 |
| C-N | [NH]S(=O)(=O)CS + [CH2]O | 92.9 |
| C-O | [CH2]NS(=O)(=O)CS + [OH] (hydroxyl radical) | 94.9 |
| C-H | O=S(=O)([CH]S)NCO + [H] (hydrogen atom) | 94.5 |
| S-H | O=S(=O)(C[S])NCO + [H] (hydrogen atom) | 88.6 |
| N-H | O=S(=O)(CS)[N]CO + [H] (hydrogen atom) | 106.4 |
| C-H | O=S(=O)(CS)N[CH]O + [H] (hydrogen atom) | 97.5 |
| O-H | [O]CNS(=O)(=O)CS + [H] (hydrogen atom) | 106.7 |

CNC(=O)NCOC

| bond | radicals formed | bond dissociation enthalpy (kcal/mol) |
| --- | --- | --- |
| C-N | [CH3] (methyl radical) + COCNC([NH])=O | 90.9 |
| C-N | C[NH] + COCN[C]=O | 94.7 |
| C-N | CN[C]=O + COC[NH] | 95.5 |
| C-N | CNC([NH])=O + [CH2]OC | 91.7 |
| C-O | [CH2]NC(=O)NC + C[O] (methoxy radical) | 83.9 |
| C-O | CNC(=O)NC[O] + [CH3] (methyl radical) | 84.9 |
| C-H | [CH2]NC(=O)NCOC + [H] (hydrogen atom) | 94.1 |
| N-H | C[N]C(=O)NCOC + [H] (hydrogen atom) | 102.6 |
| N-H | CNC(=O)[N]COC + [H] (hydrogen atom) | 104.1 |
| C-H | CNC(=O)N[CH]OC + [H] (hydrogen atom) | 96.0 |
| C-H | [CH2]OCNC(=O)NC + [H] (hydrogen atom) | 98.2 |

C#CCC1CS1

| bond | radicals formed | bond dissociation enthalpy (kcal/mol) |
| --- | --- | --- |
| C-C | C#C[CH2] + [CH]1CS1 | 81.0 |
| C-H | [C]#CCC1CS1 + [H] (hydrogen atom) | 133.4 |
| C-H | C#C[CH]C1CS1 + [H] (hydrogen atom) | 86.4 |
| C-H | C#CC[C]1CS1 + [H] (hydrogen atom) | 101.5 |
| C-H | C#CCC1[CH]S1 + [H] (hydrogen atom) | 101.6 |

OB(O)C1=CC1

| bond | radicals formed | bond dissociation enthalpy (kcal/mol) |
| --- | --- | --- |
| B-O | [OH] (hydroxyl radical) + O[B]C1=CC1 | 148.6 |
| C-B | O[B]O + [C]1=CC1 | 117.8 |
| O-H | [O]B(O)C1=CC1 + [H] (hydrogen atom) | 115.7 |
| C-H | OB(O)C1=[C]C1 + [H] (hydrogen atom) | 106.6 |
| C-H | OB(O)C1=C[CH]1 + [H] (hydrogen atom) | 95.6 |

CSCN=CCC(C)=O

| bond | radicals formed | bond dissociation enthalpy (kcal/mol) |
| --- | --- | --- |
| C-S | [CH3] (methyl radical) + CC(=O)CC=NC[S] | 74.5 |
| C-S | C[S] + [CH2]N=CCC(C)=O | 61.2 |
| C-N | [CH2]SC + CC(=O)CC=[N] | 67.9 |
| C-C | [CH]=NCSC + [CH2]C(C)=O | 84.8 |
| C-C | [CH2]C=NCSC + C[C]=O (acetyl radical) | 71.6 |
| C-C | CSCN=CC[C]=O + [CH3] (methyl radical) | 85.1 |
| C-H | [CH2]SCN=CCC(C)=O + [H] (hydrogen atom) | 94.6 |
| C-H | CS[CH]N=CCC(C)=O + [H] (hydrogen atom) | 81.1 |
| C-H | CSCN=[C]CC(C)=O + [H] (hydrogen atom) | 98.0 |
| C-H | CSCN=C[CH]C(C)=O + [H] (hydrogen atom) | 84.7 |
| C-H | [CH2]C(=O)CC=NCSC + [H] (hydrogen atom) | 95.5 |